Computed conformers (gas phase, atoms numbered as in the SMILES, hydrogens last, from a machine-learned potential, ±0.1 kcal/mol)

C=CCC[C@@H](C=C)Cc1ccccc1

conformer  shape                                                                                    ΔE (kcal/mol)
1          C1-C2-C3-C4 118°; C2-C3-C4-C5 178°; C3-C4-C5-C6 64°; C4-C5-C6-C7 -121°; C4-C5-C8-C9 63°  0.00
2          C1-C2-C3-C4 113°; C2-C3-C4-C5 62°; C3-C4-C5-C6 60°; C4-C5-C6-C7 -122°; C4-C5-C8-C9 64°   0.47

C=CCC[C@@H](C=C)OC(C)=O

conformer  shape                                                                                      ΔE (kcal/mol)
1          C1-C2-C3-C4 114°; C2-C3-C4-C5 -64°; C3-C4-C5-C6 179°; C4-C5-C6-C7 -127°; C4-C5-O8-C9 153°  0.00
2          C1-C2-C3-C4 -118°; C2-C3-C4-C5 -179°; C3-C4-C5-C6 68°; C4-C5-C6-C7 -116°; C4-C5-O8-C9 84°  0.64
3          C1-C2-C3-C4 -124°; C2-C3-C4-C5 57°; C3-C4-C5-C6 62°; C4-C5-C6-C7 114°; C4-C5-O8-C9 84°     0.75
4          C1-C2-C3-C4 118°; C2-C3-C4-C5 -180°; C3-C4-C5-C6 176°; C4-C5-C6-C7 121°; C4-C5-O8-C9 107°  0.78
5          C1-C2-C3-C4 117°; C2-C3-C4-C5 178°; C3-C4-C5-C6 -63°; C4-C5-C6-C7 122°; C4-C5-O8-C9 83°    0.83

C=CCC[C@@H](C=C)[Si](C)(C)C

conformer  shape                                                                                        ΔE (kcal/mol)
1          C1-C2-C3-C4 -118°; C2-C3-C4-C5 -178°; C3-C4-C5-C6 64°; C4-C5-C6-C7 -133°; C4-C5-Si8-C9 176°  0.00
2          C1-C2-C3-C4 -117°; C2-C3-C4-C5 64°; C3-C4-C5-C6 66°; C4-C5-C6-C7 23°; C4-C5-Si8-C9 63°       0.10
3          C1-C2-C3-C4 112°; C2-C3-C4-C5 58°; C3-C4-C5-C6 56°; C4-C5-C6-C7 -132°; C4-C5-Si8-C9 51°      0.17
4          C1-C2-C3-C4 0°; C2-C3-C4-C5 -178°; C3-C4-C5-C6 68°; C4-C5-C6-C7 22°; C4-C5-Si8-C9 -176°      0.62
5          C1-C2-C3-C4 127°; C2-C3-C4-C5 -62°; C3-C4-C5-C6 167°; C4-C5-C6-C7 19°; C4-C5-Si8-C9 -43°     1.12

C=CCC[C@@H](C=C)c1ccc(C)cc1

conformer  shape                                                                                      ΔE (kcal/mol)
1          C1-C2-C3-C4 119°; C2-C3-C4-C5 -63°; C3-C4-C5-C6 179°; C4-C5-C6-C7 -114°; C4-C5-C8-C9 -58°  0.00
2          C1-C2-C3-C4 -116°; C2-C3-C4-C5 -177°; C3-C4-C5-C6 176°; C4-C5-C6-C7 3°; C4-C5-C8-C9 -69°   0.42
3          C1-C2-C3-C4 -121°; C2-C3-C4-C5 66°; C3-C4-C5-C6 65°; C4-C5-C6-C7 -117°; C4-C5-C8-C9 127°   0.52
4          C1-C2-C3-C4 120°; C2-C3-C4-C5 179°; C3-C4-C5-C6 172°; C4-C5-C6-C7 130°; C4-C5-C8-C9 125°   0.55
5          C1-C2-C3-C4 -1°; C2-C3-C4-C5 -178°; C3-C4-C5-C6 173°; C4-C5-C6-C7 128°; C4-C5-C8-C9 130°   0.79